Conformers of CC(C)[C@@H]1CCC[C@@H]1S(=O)(=O)c1nc[nH]n1 (computed, isolated molecules, atoms numbered as in the SMILES, hydrogens last, ±0.1 kcal/mol):

conformer: shape | ΔE (kcal/mol)
- 1: C1-C2-C4-C5 -55°; C7-C8-S9-O10 174°; C8-S9-C12-N13 54° | 0.00
- 2: C1-C2-C4-C5 -172°; C7-C8-S9-O10 -83°; C8-S9-C12-N13 -63° | 0.26
- 3: C1-C2-C4-C5 -177°; C7-C8-S9-O10 173°; C8-S9-C12-N13 -98° | 0.79
- 4: C1-C2-C4-C5 -51°; C7-C8-S9-O10 48°; C8-S9-C12-N13 74° | 1.53
- 5: C1-C2-C4-C5 50°; C7-C8-S9-O10 180°; C8-S9-C12-N13 50° | 2.26